A relaxed molecule, calculated positions (Å). Atoms in no particular order

22
C7H10O5
O 2.25 -2.56 -0.81
H -2.83 2.09 -1.15
H -2.25 0.47 0.58
C 0.27 0.71 1.79
O 0.03 -2.61 -0.93
O 3.26 -0.74 0.91
C 2.12 -0.36 0.99
H -1.73 -0.59 -0.74
O 1.66 0.39 1.99
C 1.04 -2.04 -0.61
H 2.91 -2.00 -0.36
H 1.12 0.07 -0.82
C -1.93 1.79 -1.68
H 0.20 1.72 1.40
C -0.26 -0.32 0.79
H -0.21 0.65 2.77
H -0.60 -1.22 1.31
O -0.95 1.32 -0.78
C 1.00 -0.65 0.01
H -2.18 1.03 -2.42
C -1.40 0.20 -0.06
H -1.51 2.66 -2.19

Bonds of each atom but hydrogen, with their lengths:
O1: C10 1.33, H11 0.98
C4: O9 1.44, H14 1.08, C15 1.53, H16 1.09
O5: C10 1.20
O6: C7 1.20
C7: O6 1.20, O9 1.33, C19 1.52
O9: C4 1.44, C7 1.33
C10: O1 1.33, O5 1.20, C19 1.52
C13: H2 1.09, O18 1.41, H20 1.09, H22 1.09
C15: C4 1.53, H17 1.09, C19 1.52, C21 1.51
O18: C13 1.41, C21 1.41
C19: C7 1.52, C10 1.52, H12 1.11, C15 1.52
C21: H3 1.10, H8 1.09, C15 1.51, O18 1.41

Double bonds: O5=C10, O6=C7

SMILES: COC[C@@H]1COC(=O)[C@H]1C(=O)O

Atoms in the order of the SMILES: C13, O18, C21, C15, C4, O9, C7, O6, C19, C10, O5, O1